Computed bonds broken and formed (gas phase, 298.15 K, bond dissociation enthalpies in kcal/mol, machine-learned potential, ±0.5 kcal/mol)

COCc1cccs1 (2-methoxymethylthiophene) + O (water) → COO (methyl hydroperoxide) + Cc1cccs1 (2-methylthiophene)
Broken: O-C in COCc1cccs1 (2-methoxymethylthiophene) 70.3, O-H in O (water) 118.6
Formed: O-O in COO (methyl hydroperoxide) 44.1, C-H in Cc1cccs1 (2-methylthiophene) 87.0
ΔH = 188.9 - 131.1 = 57.8 kcal/mol